Enthalpies of isomers of C8H11F2NOS, calculated (isolated molecules, 298.15 K, machine-learned potential, ±0.6 kcal/mol)

| isomer | ΔH relative to the lowest isomer listed (kcal/mol) |
| --- | --- |
| C=C(C(N)=O)C(F)(F)[C@@H]1CCCS1 | 0.0 |
| O=C[C@@H]1C[C@]2(C(F)F)NCC[C@@H]2S1 | 9.9 |